Geometry of CN(C)[C@@H]1CC[C@@H](Cl)SC1, C7H14ClNS (calculated, gas phase, Å, at the energy minimum):

Rotational constants (GHz): 2.354, 0.493, 0.449

24
C7H14ClNS
H 2.004 -1.741 -1.021
H 2.481 1.258 -1.242
H -3.003 -0.011 -0.068
C -2.547 -0.713 0.647
H -0.122 1.670 -0.656
C -0.243 -0.409 -0.026
H -1.398 0.757 -1.461
N -1.213 -0.327 1.066
C -0.379 0.697 -1.078
H -0.254 1.262 2.046
H 1.225 -1.215 1.299
H 1.434 0.499 0.982
H -0.436 -1.360 -0.530
C 1.181 -0.457 0.517
H 3.211 -0.824 -0.119
C 2.228 0.280 -1.650
S 0.654 0.393 -2.532
H -1.698 1.757 1.140
H -2.517 -1.701 0.189
C 2.214 -0.774 -0.562
H -3.196 -0.760 1.520
C -1.254 0.955 1.748
Cl 3.481 -0.089 -2.862
H -1.854 0.853 2.651